# Calculated conformers (isolated molecules, atoms numbered as in the SMILES, hydrogens last, from a machine-learned potential, ±0.4 kJ/mol)

## O=C(O)C/C([SiH3])=N/O

| conformer | shape | energy above the lowest (kJ/mol) |
| --- | --- | --- |
| 1 | O1-C2-O3-H9 0°; O1-C2-C4-C5 -3°; C2-C4-C5-Si6 57°; C5-N7-O8-H15 -179° | 0.00 |
| 2 | O1-C2-O3-H9 0°; O1-C2-C4-C5 -165°; C2-C4-C5-Si6 58°; C5-N7-O8-H15 -180° | 5.93 |
| 3 | O1-C2-O3-H9 0°; O1-C2-C4-C5 158°; C2-C4-C5-Si6 70°; C5-N7-O8-H15 180° | 6.14 |
| 4 | O1-C2-O3-H9 180°; O1-C2-C4-C5 -179°; C2-C4-C5-Si6 180°; C5-N7-O8-H15 -180°; hydrogen bond O3-H···N7 1.78 Å | 14.05 |
| 5 | O1-C2-O3-H9 -179°; O1-C2-C4-C5 6°; C2-C4-C5-Si6 -56°; C5-N7-O8-H15 179° | 20.35 |

15
O=C(O)C/C([SiH3])=N/O conformer 1, 0.00 kJ/mol
O 1.4641 0.5819 -1.3747
C 1.1451 1.3526 -0.5075
O 1.7484 2.5408 -0.3243
C 0.0544 1.1230 0.5035
C -0.6515 -0.1785 0.2592
Si 0.2544 -1.8369 0.2117
N -1.9127 -0.0733 0.0674
O -2.4813 -1.3364 -0.1560
H 2.4327 2.6076 -1.0023
H -0.6494 1.9540 0.4631
H 0.5180 1.1403 1.4925
H -0.3587 -2.7461 1.1953
H 0.1948 -2.4191 -1.1354
H 1.6497 -1.5764 0.6094
H -3.4080 -1.1337 -0.3019

15
O=C(O)C/C([SiH3])=N/O conformer 2, 5.93 kJ/mol
O -0.6791 2.6002 1.6608
C -0.2418 1.7729 0.9090
O 1.0803 1.5882 0.7121
C -1.0868 0.8464 0.0682
C -0.3464 -0.3246 -0.5117
Si 0.5840 -1.5754 0.5546
N -0.3877 -0.4125 -1.7881
O 0.3256 -1.5414 -2.2211
H 1.5312 2.2285 1.2775
H -1.5160 1.4418 -0.7391
H -1.9092 0.5190 0.7041
H 0.0256 -2.9219 0.3516
H 2.0200 -1.5542 0.2427
H 0.3651 -1.1643 1.9554
H 0.2352 -1.5026 -3.1760

15
O=C(O)C/C([SiH3])=N/O conformer 3, 6.14 kJ/mol
O -0.1544 2.8577 -1.4487
C -0.1384 1.7124 -1.0912
O -0.8694 0.7489 -1.6909
C 0.7070 1.1768 0.0395
C 0.2035 -0.1074 0.6389
Si 0.2621 -1.7689 -0.2600
N -0.2679 0.0108 1.8239
O -0.7241 -1.2301 2.2946
H -1.3519 1.1781 -2.4090
H 0.7683 1.9543 0.7975
H 1.7086 1.0341 -0.3736
H 0.9898 -1.5449 -1.5225
H 1.0077 -2.7385 0.5595
H -1.0960 -2.2601 -0.5332
H -1.0448 -1.0232 3.1753

15
O=C(O)C/C([SiH3])=N/O conformer 4, 14.05 kJ/mol
O -2.9334 -1.6801 -0.5408
C -2.0781 -0.8505 -0.6829
O -2.1817 0.1146 -1.5965
C -0.8333 -0.8988 0.2048
C 0.2736 0.1163 0.0907
Si 1.7878 -0.0017 1.2272
N 0.1694 1.0428 -0.7834
O 1.2755 1.8953 -0.7647
H -1.3909 0.6859 -1.5510
H -0.4082 -1.8949 0.0641
H -1.2022 -0.9013 1.2324
H 1.9015 1.2213 2.0347
H 2.9966 -0.2208 0.4195
H 1.5426 -1.1649 2.0986
H 1.0807 2.5365 -1.4527

## O=C(O)C/C([SiH3])=N\O

| conformer | shape | energy above the lowest (kJ/mol) |
| --- | --- | --- |
| 1 | O1-C2-O3-H9 0°; O1-C2-C4-C5 -20°; C2-C4-C5-Si6 104°; C5-N7-O8-H15 179° | 0.00 |
| 2 | O1-C2-O3-H9 -1°; O1-C2-C4-C5 147°; C2-C4-C5-Si6 115°; C5-N7-O8-H15 179° | 1.18 |
| 3 | O1-C2-O3-H9 -180°; O1-C2-C4-C5 0°; C2-C4-C5-Si6 -1°; C5-N7-O8-H15 179° | 11.01 |

15
O=C(O)C/C([SiH3])=N\O conformer 1, 0.00 kJ/mol
O -0.4901 1.8721 0.9289
C -0.7000 1.5408 -0.2053
O -1.1905 2.3801 -1.1386
C -0.5080 0.1546 -0.7716
C 0.4131 -0.6743 0.0824
Si -0.1971 -2.0293 1.2177
N 1.6807 -0.4810 0.0974
O 2.0496 0.5719 -0.7534
H -1.3144 3.2303 -0.6980
H -0.1201 0.2447 -1.7845
H -1.4963 -0.3036 -0.8367
H 0.9407 -2.6355 1.9217
H -1.1660 -1.4494 2.1661
H -0.9016 -3.0373 0.3992
H 2.9999 0.6160 -0.6253

15
O=C(O)C/C([SiH3])=N\O conformer 2, 1.18 kJ/mol
O -2.1444 1.6504 1.2086
C -1.2933 0.8279 1.0121
O -0.5052 0.3377 1.9894
C -1.0172 0.1705 -0.3201
C 0.4337 -0.1685 -0.5528
Si 1.0553 -1.9255 -0.7114
N 1.3353 0.7382 -0.6541
O 0.7844 2.0186 -0.4975
H -0.7672 0.7931 2.7994
H -1.3795 0.8504 -1.0879
H -1.6253 -0.7350 -0.3553
H 0.3948 -2.5554 -1.8720
H 2.5144 -1.9223 -0.8806
H 0.6613 -2.6687 0.5005
H 1.5529 2.5884 -0.5781

15
O=C(O)C/C([SiH3])=N\O conformer 3, 11.01 kJ/mol
O -1.6869 1.1157 0.8580
C -1.6702 0.5760 -0.2123
O -2.7552 0.6236 -1.0108
C -0.4923 -0.1812 -0.7663
C 0.6924 -0.2115 0.1595
Si 0.8287 0.5916 1.8659
N 1.7656 -0.8244 -0.1881
O 1.6390 -1.4074 -1.4645
H -2.5832 0.1435 -1.8260
H -0.8001 -1.2032 -1.0036
H -0.1974 0.2635 -1.7209
H -0.1390 0.0189 2.8125
H 0.7027 2.0535 1.7774
H 2.1939 0.2519 2.3067
H 2.5020 -1.8104 -1.5874

## O=C(O)CC/C(=N/O)[C@@H]1CO1

| conformer | shape | energy above the lowest (kJ/mol) |
| --- | --- | --- |
| 1 | O1-C2-O3-H12 0°; O1-C2-C4-C5 13°; C2-C4-C5-C6 66°; C4-C5-C6-N7 28°; C6-N7-O8-H17 -179° | 0.00 |
| 2 | O1-C2-O3-H12 0°; O1-C2-C4-C5 3°; C2-C4-C5-C6 -178°; C4-C5-C6-N7 -104°; C6-N7-O8-H17 -178° | 3.51 |
| 3 | O1-C2-O3-H12 0°; O1-C2-C4-C5 -24°; C2-C4-C5-C6 -69°; C4-C5-C6-N7 0°; C6-N7-O8-H17 -177° | 4.34 |
| 4 | O1-C2-O3-H12 0°; O1-C2-C4-C5 -4°; C2-C4-C5-C6 -178°; C4-C5-C6-N7 109°; C6-N7-O8-H17 -178° | 8.46 |

## O=C(O)CC/C(CO)=N\O

| conformer | shape | energy above the lowest (kJ/mol) |
| --- | --- | --- |
| 1 | O1-C2-O3-H11 0°; O1-C2-C4-C5 4°; C2-C4-C5-C6 -57°; C4-C5-C6-C7 123°; C5-C6-C7-O8 -41°; hydrogen bond O8-H···O1 1.91 Å | 0.00 |
| 2 | O1-C2-O3-H11 0°; O1-C2-C4-C5 -7°; C2-C4-C5-C6 -69°; C4-C5-C6-C7 114°; C5-C6-C7-O8 179°; hydrogen bond O8-H···N9 2.04 Å | 3.88 |
| 3 | O1-C2-O3-H11 0°; O1-C2-C4-C5 -1°; C2-C4-C5-C6 177°; C4-C5-C6-C7 -103°; C5-C6-C7-O8 176°; hydrogen bond O8-H···N9 2.05 Å | 6.18 |
| 4 | O1-C2-O3-H11 0°; O1-C2-C4-C5 -1°; C2-C4-C5-C6 178°; C4-C5-C6-C7 101°; C5-C6-C7-O8 -60° | 9.20 |
| 5 | O1-C2-O3-H11 0°; O1-C2-C4-C5 0°; C2-C4-C5-C6 -178°; C4-C5-C6-C7 102°; C5-C6-C7-O8 62° | 10.23 |

19
O=C(O)CC/C(CO)=N\O conformer 1, 0.00 kJ/mol
O -1.5645 -0.0342 1.2809
C -1.7323 -0.7392 0.3146
O -2.9510 -1.1891 -0.0262
C -0.6866 -1.2165 -0.6490
C 0.7427 -0.8124 -0.2977
C 0.9691 0.6666 -0.1483
C 1.5318 1.2049 1.1431
O 0.9989 0.5826 2.2887
N 0.7972 1.5374 -1.0671
O 0.3876 0.9409 -2.2787
H -3.5684 -0.8325 0.6250
H -0.7680 -2.3027 -0.6999
H -0.9670 -0.8381 -1.6298
H 1.0470 -1.2936 0.6299
H 1.3895 -1.1746 -1.0984
H 1.3931 2.2877 1.1523
H 2.6047 1.0036 1.1602
H 0.0454 0.5092 2.1628
H 0.3308 1.7000 -2.8623

19
O=C(O)CC/C(CO)=N\O conformer 2, 3.88 kJ/mol
O 1.7467 1.3155 0.7576
C 2.0475 0.4360 -0.0077
O 3.2531 -0.1637 0.0151
C 1.1771 -0.1194 -1.0983
C -0.2476 0.4239 -1.0558
C -1.0405 -0.0688 0.1195
C -1.4643 0.9039 1.1812
O -2.2240 0.3240 2.2112
N -1.4346 -1.2717 0.2785
O -1.0346 -2.1064 -0.7788
H 3.7527 0.2568 0.7263
H 1.1860 -1.2051 -1.0313
H 1.6522 0.1368 -2.0468
H -0.2239 1.5124 -1.0327
H -0.7607 0.1110 -1.9653
H -2.0439 1.6934 0.6888
H -0.5677 1.3709 1.5929
H -2.3529 -0.6008 1.9755
H -1.4206 -2.9488 -0.5300

19
O=C(O)CC/C(CO)=N\O conformer 3, 6.18 kJ/mol
O -1.4229 -2.7792 -0.7039
C -1.4912 -1.7284 -1.2848
O -2.2108 -1.5645 -2.4131
C -0.8090 -0.4534 -0.8777
C -0.0109 -0.6271 0.4095
C 0.7138 0.6330 0.7658
C 2.1890 0.7146 0.5054
O 2.7510 1.9668 0.7928
N 0.1776 1.6730 1.2718
O -1.2006 1.5067 1.4746
H -2.6115 -2.4212 -2.6062
H -0.1707 -0.1394 -1.7055
H -1.5678 0.3195 -0.7608
H 0.7067 -1.4381 0.2904
H -0.6858 -0.9011 1.2183
H 2.6778 -0.0658 1.0992
H 2.3645 0.4673 -0.5470
H 2.0521 2.4994 1.1883
H -1.4512 2.3381 1.8828

19
O=C(O)CC/C(CO)=N\O conformer 4, 9.20 kJ/mol
O -0.5049 -2.8564 -1.1593
C 0.0758 -1.9115 -1.6244
O 0.6162 -1.9276 -2.8611
C 0.2992 -0.5916 -0.9442
C -0.3263 -0.5587 0.4452
C -0.0600 0.7437 1.1376
C -1.1342 1.7879 1.1924
O -1.5170 2.1940 -0.1164
N 1.0519 1.0732 1.6781
O 2.0033 0.0467 1.5553
H 0.4314 -2.8026 -3.2244
H 1.3738 -0.4176 -0.8917
H -0.1201 0.1882 -1.5805
H -1.4013 -0.7073 0.3612
H 0.0805 -1.3738 1.0411
H -0.7941 2.6292 1.7961
H -2.0329 1.3699 1.6433
H -0.7935 2.7072 -0.4827
H 2.7523 0.4073 2.0345